**Calculated enthalpies of homolysis of COc1cc(F)cs1 (isolated molecules, 298.15 K, from a machine-learned potential, ±0.5 kcal/mol)**

| bond | radicals formed | enthalpy of homolysis (kcal/mol) |
| --- | --- | --- |
| C-O | methyl radical ([CH3]) + [O]c1cc(F)cs1 | 50.1 |
| C-H | [CH2]Oc1cc(F)cs1 + hydrogen atom ([H]) | 98.6 |
| C-O | methoxy radical (C[O]) + Fc1c[c]sc1 | 103.0 |
| C-H | COc1[c]c(F)cs1 + hydrogen atom ([H]) | 117.9 |
| C-H | COc1cc(F)[c]s1 + hydrogen atom ([H]) | 119.7 |
| C-F | COc1c[c]cs1 + fluorine atom ([F]) | 125.4 |